Calculated positions (Å) and forces (eV/Å, ±0.009), a distorted molecule. Atoms in the order of the SMILES, hydrogens last

# CC/C(O)=C/C(=O)Cc1cccs1

Energy above the relaxed shape: 1.70 eV

atom x y z Fx Fy Fz
C1 3.81 -0.08 1.00 3.51 -1.15 -3.24
C2 2.78 0.82 0.53 -4.69 0.92 1.43
C3 1.85 0.19 -0.56 4.15 1.31 0.83
O4 2.54 -0.03 -1.65 -0.74 -0.30 -1.30
C5 0.58 -0.15 -0.45 -1.44 0.84 3.46
C6 -0.12 -0.71 -1.46 -3.02 -2.09 -2.84
O7 0.33 -0.92 -2.60 0.06 0.09 0.38
C8 -1.63 -1.23 -1.18 3.02 -0.36 -3.17
C9 -2.43 -0.40 -0.40 -2.14 3.25 3.57
C10 -2.81 -0.53 0.91 0.03 -1.81 1.30
C11 -3.52 0.58 1.49 -0.54 -3.43 3.97
C12 -3.69 1.55 0.68 -0.61 5.15 -3.92
S13 -2.90 1.19 -0.87 -0.69 0.99 -0.10
H14 3.50 -1.01 1.40 -0.66 -0.86 0.16
H15 4.56 -0.29 0.10 -1.52 -0.04 1.58
H16 4.45 0.35 1.69 0.80 0.97 1.42
H17 3.11 1.80 0.19 0.18 -0.39 -0.15
H18 2.09 1.03 1.47 0.94 -0.14 -1.83
H19 1.85 -0.39 -2.32 0.66 0.16 0.46
H20 0.04 0.00 0.48 0.29 0.16 0.01
H21 -1.55 -2.16 -0.69 0.13 -1.23 0.12
H22 -2.05 -1.29 -2.20 0.22 -0.51 0.22
H23 -2.66 -1.46 1.51 0.02 0.85 -0.74
H24 -4.01 0.58 2.51 0.97 -0.26 -1.32
H25 -4.22 2.58 0.81 1.08 -2.14 -0.30